# Calculated conformers (gas phase, atoms numbered as in the SMILES, hydrogens last, ±0.4 kJ/mol)

## CO[C@H]1CC[C@H]2[C@H]3SCC[C@@H](P(C)C)[C@@H]3C[C@@H](F)[C@@H]21

| conformer | shape | ΔE (kJ/mol) |
| --- | --- | --- |
| 1 | C1-O2-C3-C4 173°; C10-C11-P12-C13 65° | 0.0 |
| 2 | C1-O2-C3-C4 80°; C10-C11-P12-C13 67° | 4.3 |
| 3 | C1-O2-C3-C4 173°; C10-C11-P12-C13 -161° | 10.4 |
| 4 | C1-O2-C3-C4 174°; C10-C11-P12-C13 -61° | 10.8 |

## C=Cc1cccnc1C(/C=N\O)=N/O

| conformer | shape | ΔE (kJ/mol) |
| --- | --- | --- |
| 1 | C1-C2-C3-C4 -30°; N7-C8-C9-C10 -42°; C8-C9-C10-N11 -53°; C10-N11-O12-H22 178°; C9-N13-O14-H23 177° | 0.0 |
| 2 | C1-C2-C3-C4 25°; N7-C8-C9-C10 -47°; C8-C9-C10-N11 -48°; C10-N11-O12-H22 179°; C9-N13-O14-H23 176° | 2.8 |

## C=C[C@H](Cc1ccccc1)N/C=C/[C@@H]1CO1

| conformer | shape | ΔE (kJ/mol) |
| --- | --- | --- |
| 1 | C1-C2-C3-C4 -109°; C2-C3-C4-C5 -65°; C3-C4-C5-C6 -92°; C2-C3-N11-C12 -67°; C3-N11-C12-C13 -13° | 0.0 |
| 2 | C1-C2-C3-C4 -111°; C2-C3-C4-C5 72°; C3-C4-C5-C6 -97°; C2-C3-N11-C12 -156°; C3-N11-C12-C13 -10° | 1.6 |
| 3 | C1-C2-C3-C4 -115°; C2-C3-C4-C5 180°; C3-C4-C5-C6 102°; C2-C3-N11-C12 -64°; C3-N11-C12-C13 -145° | 3.5 |
| 4 | C1-C2-C3-C4 -116°; C2-C3-C4-C5 -180°; C3-C4-C5-C6 103°; C2-C3-N11-C12 -63°; C3-N11-C12-C13 -147° | 6.3 |
| 5 | C1-C2-C3-C4 -118°; C2-C3-C4-C5 64°; C3-C4-C5-C6 81°; C2-C3-N11-C12 -60°; C3-N11-C12-C13 148° | 6.6 |

## C=C[C@H](Cc1ccccc1)N/C=C\[C@H]1CO1

| conformer | shape | ΔE (kJ/mol) |
| --- | --- | --- |
| 1 | C1-C2-C3-C4 111°; C2-C3-C4-C5 173°; C3-C4-C5-C6 -76°; C2-C3-N11-C12 -75°; C3-N11-C12-C13 -161°; hydrogen bond N11-H···O16 2.08 Å | 0.0 |
| 2 | C1-C2-C3-C4 -117°; C2-C3-C4-C5 -180°; C3-C4-C5-C6 -71°; C2-C3-N11-C12 -70°; C3-N11-C12-C13 -145° | 2.3 |
| 3 | C1-C2-C3-C4 -109°; C2-C3-C4-C5 -179°; C3-C4-C5-C6 -80°; C2-C3-N11-C12 -144°; C3-N11-C12-C13 -155°; hydrogen bond N11-H···O16 2.05 Å | 2.9 |
| 4 | C1-C2-C3-C4 -108°; C2-C3-C4-C5 179°; C3-C4-C5-C6 -83°; C2-C3-N11-C12 -143°; C3-N11-C12-C13 -156°; hydrogen bond N11-H···O16 2.05 Å | 3.0 |
| 5 | C1-C2-C3-C4 -115°; C2-C3-C4-C5 -179°; C3-C4-C5-C6 101°; C2-C3-N11-C12 -65°; C3-N11-C12-C13 -146° | 4.7 |

## C=C[C@H](Cc1ccccc1)N/C=C\[C@@H]1CO1

| conformer | shape | ΔE (kJ/mol) |
| --- | --- | --- |
| 1 | C1-C2-C3-C4 -118°; C2-C3-C4-C5 178°; C3-C4-C5-C6 -74°; C2-C3-N11-C12 -72°; C3-N11-C12-C13 -145°; hydrogen bond N11-H···O16 2.05 Å | 0.0 |
| 2 | C1-C2-C3-C4 -114°; C2-C3-C4-C5 67°; C3-C4-C5-C6 -100°; C2-C3-N11-C12 -63°; C3-N11-C12-C13 -153°; hydrogen bond N11-H···O16 2.04 Å | 7.7 |
| 3 | C1-C2-C3-C4 -105°; C2-C3-C4-C5 -61°; C3-C4-C5-C6 94°; C2-C3-N11-C12 -167°; C3-N11-C12-C13 -161°; hydrogen bond N11-H···O16 2.10 Å | 8.1 |
| 4 | C1-C2-C3-C4 -3°; C2-C3-C4-C5 178°; C3-C4-C5-C6 -82°; C2-C3-N11-C12 62°; C3-N11-C12-C13 145° | 9.6 |
| 5 | C1-C2-C3-C4 -114°; C2-C3-C4-C5 -177°; C3-C4-C5-C6 -74°; C2-C3-N11-C12 -64°; C3-N11-C12-C13 -147° | 11.2 |

## Clc1cnccc1NCc1nn[nH]n1

| conformer | shape | ΔE (kJ/mol) |
| --- | --- | --- |
| 1 | C6-C7-N8-C9 -17°; C7-N8-C9-C10 -65°; N8-C9-C10-N11 -61° | 0.0 |
| 2 | C6-C7-N8-C9 16°; C7-N8-C9-C10 61°; N8-C9-C10-N11 -126° | 0.1 |
| 3 | C6-C7-N8-C9 -13°; C7-N8-C9-C10 -175°; N8-C9-C10-N11 23° | 1.4 |
| 4 | C6-C7-N8-C9 -11°; C7-N8-C9-C10 -172°; N8-C9-C10-N11 -168° | 1.7 |